# Electron affinities of radicals, calculated (gas phase, 298.15 K, ±0.5 kcal/mol)

radical: anion; electron affinity (kcal/mol)
- CC(=O)[C](O)CC(=O)CCCO: CC(=O)[C-](O)CC(=O)CCCO; 44.0
- CC(=O)[C](O)CC(=O)CCO: CC(=O)[C-](O)CC(=O)CCO; 45.4
- CC#CCC(=O)CC(O)[CH]C#N: CC#CCC(=O)CC(O)[CH-]C#N; 46.6
- CC(=O)[C](O)CC(=O)CC=O: CC(=O)[C-](O)CC(=O)CC=O; 47.5
- C=CCC(O)CC(=O)[CH]F: C=CCC(O)CC(=O)[CH-]F; 50.8
- CC#CC(O)CC(=O)[CH]C(C)C: CC#CC(O)CC(=O)[CH-]C(C)C; 52.2
- CC#C[CH]C(=O)CC(O)C#CC: CC#C[CH-]C(=O)CC(O)C#CC; 53.9
- C=C[CH]C(=O)CC(O)CF: C=C[CH-]C(=O)CC(O)CF; 55.3
- CC#CC(O)[CH]C(=O)CC(C)C: CC#CC(O)[CH-]C(=O)CC(C)C; 55.4
- CC#CCC(=O)[CH]C(O)C#CC: CC#CCC(=O)[CH-]C(O)C#CC; 55.9
- C=CC(O)CC(=O)[CH]Oc1ccccc1: C=CC(O)CC(=O)[CH-]Oc1ccccc1; 56.2
- CC#C[CH]C(=O)CC(O)CC(C)=O: CC#C[CH-]C(=O)CC(O)CC(C)=O; 56.5
- CC#CCC(=O)CC(O)[CH]C(C)=O: CC#CCC(=O)CC(O)[CH-]C(C)=O; 57.2
- C=CC(O)[CH]C(=O)CCc1ccccc1: C=CC(O)[CH-]C(=O)CCc1ccccc1; 57.7
- CC#CCC(=O)[CH]C(O)CC(C)=O: CC#CCC(=O)[CH-]C(O)CC(C)=O; 58.5
- C=CC(O)CC(=O)[CH]Cc1ccccc1: C=CC(O)CC(=O)[CH-]Cc1ccccc1; 58.7
- C=CCC(O)[CH]C(=O)CF: C=CCC(O)[CH-]C(=O)CF; 58.8
- C=CCC(=O)[CH]C(O)CF: C=CCC(=O)[CH-]C(O)CF; 59.1
- [CH2]C(=O)CC(O)CC(=O)CC#CC: [CH2-]C(=O)CC(O)CC(=O)CC#CC; 60.0
- C=CC(O)[CH]C(=O)COc1ccccc1: C=CC(O)[CH-]C(=O)COc1ccccc1; 60.2
- CC#C[CH]C(=O)CC(O)CC#N: CC#C[CH-]C(=O)CC(O)CC#N; 60.3
- [CH2]C(=O)C(O)CC(=O)CCO: [CH2-]C(=O)C(O)CC(=O)CCO; 60.7
- CC(=O)C(O)[CH]C(=O)CCCO: CC(=O)C(O)[CH-]C(=O)CCCO; 61.3
- CC#CC([O])CC(=O)CC(C)C: CC#CC([O-])CC(=O)CC(C)C; 61.7
- CC#CCC(=O)CC([O])C#CC: CC#CCC(=O)CC([O-])C#CC; 62.5
- [CH2]C(=O)C(O)CC(=O)CC=O: [CH2-]C(=O)C(O)CC(=O)CC=O; 62.5
- CC(=O)C(O)CC(=O)[CH]CCO: CC(=O)C(O)CC(=O)[CH-]CCO; 62.6
- C=CCC([O])CC(=O)CF: C=CCC([O-])CC(=O)CF; 62.7
- C=CC([O])CC(=O)CCc1ccccc1: C=CC([O-])CC(=O)CCc1ccccc1; 63.4
- C=CCC(=O)CC([O])CF: C=CCC(=O)CC([O-])CF; 63.6
- CC(=O)C([O])CC(=O)CCCO: CC(=O)C([O-])CC(=O)CCCO; 64.2
- CC(=O)C(O)[CH]C(=O)CC=O: CC(=O)C(O)[CH-]C(=O)CC=O; 64.3
- CC(=O)CC(=O)[CH]C(O)CF: CC(=O)CC(=O)[CH-]C(O)CF; 64.6
- CC#CCC(=O)[CH]C(O)CC#N: CC#CCC(=O)[CH-]C(O)CC#N; 65.1
- [CH2]C(=O)CC(=O)CC(O)CF: [CH2-]C(=O)CC(=O)CC(O)CF; 65.1
- CC#CCC(=O)CC([O])CC(C)=O: CC#CCC(=O)CC([O-])CC(C)=O; 65.4
- CC(=O)C([O])CC(=O)CC=O: CC(=O)C([O-])CC(=O)CC=O; 65.8
- CC(=O)C(O)CC(=O)[CH]CO: CC(=O)C(O)CC(=O)[CH-]CO; 65.8
- [CH2]C(=O)C(O)CC(=O)CCCO: [CH2-]C(=O)C(O)CC(=O)CCCO; 66.9
- C=CC([O])CC(=O)COc1ccccc1: C=CC([O-])CC(=O)COc1ccccc1; 67.8
- CC(=O)C(O)[CH]C(=O)CCO: CC(=O)C(O)[CH-]C(=O)CCO; 68.8
- CC(=O)CC(=O)CC([O])CF: CC(=O)CC(=O)CC([O-])CF; 69.3
- CC#CCC(=O)CC([O])CC#N: CC#CCC(=O)CC([O-])CC#N; 70.6
- CC(=O)C([O])CC(=O)CCO: CC(=O)C([O-])CC(=O)CCO; 76.5
- CC(=O)[CH]C(=O)CC(O)CF: CC(=O)[CH-]C(=O)CC(O)CF; 77.1
- CC(=O)C(O)CC(=O)[CH]C=O: CC(=O)C(O)CC(=O)[CH-]C=O; 78.5